Conformers (computed, isolated molecules, atoms numbered as in the SMILES, hydrogens last, from a machine-learned potential, ±0.004 eV):

C[C@H]1C[C@H](/C=N\c2ccncn2)[C@H]2C[C@@H]3CNCC[C@H]3[C@H]21

conformer	shape	ΔE (eV)
1	C3-C4-C5-N6 121°; C5-N6-C7-C8 -116°; C14 on C15 equatorial; C21 on C20 equatorial	0.000
2	C3-C4-C5-N6 121°; C5-N6-C7-C8 -119°; C14 on C15 equatorial; C21 on C20 equatorial	0.000
3	C3-C4-C5-N6 113°; C5-N6-C7-C8 117°; C14 on C15 equatorial; C21 on C20 equatorial	0.005
4	C3-C4-C5-N6 114°; C5-N6-C7-C8 119°; C14 on C15 equatorial; C21 on C20 equatorial	0.032
5	C3-C4-C5-N6 135°; C5-N6-C7-C8 -122°; C14 on C15 equatorial; C21 on C20 equatorial	0.055

COC=C=COc1ccccc1

conformer	shape	ΔE (eV)
1	C1-O2-C3-C4 2°; C4-C5-O6-C7 1°; C5-O6-C7-C8 -85°	0.000
2	C1-O2-C3-C4 2°; C4-C5-O6-C7 -3°; C5-O6-C7-C8 110°	0.000
3	C1-O2-C3-C4 0°; C4-C5-O6-C7 153°; C5-O6-C7-C8 -29°	0.033

C[Si](C)(C)C(=O)C(=O)[Si](C)(C)C

conformer	shape	ΔE (eV)
1	C1-Si2-C5-O6 -123°; Si2-C5-C7-O8 5°; C5-C7-Si9-C10 57°	0.000
2	C1-Si2-C5-O6 -123°; Si2-C5-C7-O8 1°; C5-C7-Si9-C10 178°	0.000
3	C1-Si2-C5-O6 -113°; Si2-C5-C7-O8 -14°; C5-C7-Si9-C10 -173°	0.006